## Effects of one substituent (calculated, isolated molecules, 298.15 K, ±0.5 kcal/mol)

### Bond dissociation enthalpy

substituent,molecule,product,bond dissociation enthalpy (kcal/mol)
amino,CC(=O)OCNC(=O)OCN,CC(=O)OCNC(=O)O[CH]N + [H],99.0
ethyl,CCCOC(=O)NCOC(C)=O,CC[CH]OC(=O)NCOC(C)=O + [H],98.2
hydroxymethyl,CC(=O)OCNC(=O)OCCO,CC(=O)OCNC(=O)O[CH]CO + [H],97.5
mercapto,CC(=O)OCNC(=O)OCS,CC(=O)OCNC(=O)O[CH]S + [H],97.2
cyano,CC(=O)OCNC(=O)OCC#N,CC(=O)OCNC(=O)O[CH]C#N + [H],92.7
acetamido,CC(=O)NCOC(=O)NCOC(C)=O,CC(=O)N[CH]OC(=O)NCOC(C)=O + [H],98.5
ethynyl,C#CCOC(=O)NCOC(C)=O,C#C[CH]OC(=O)NCOC(C)=O + [H],87.3
methylsulfonyl,CC(=O)OCNC(=O)OCS(C)(=O)=O,CC(=O)OCNC(=O)O[CH]S(C)(=O)=O + [H],100.5
benzyl,CC(=O)OCNC(=O)OCCc1ccccc1,CC(=O)OCNC(=O)O[CH]Cc1ccccc1 + [H],99.4
dimethylamino,CC(=O)OCNC(=O)OCN(C)C,CC(=O)OCNC(=O)O[CH]N(C)C + [H],97.0
cyclopropyl,CC(=O)OCNC(=O)OCC1CC1,CC(=O)OCNC(=O)O[CH]C1CC1 + [H],97.4
formyl,CC(=O)OCNC(=O)OCC=O,CC(=O)OCNC(=O)O[CH]C=O + [H],87.9
carboxy,CC(=O)OCNC(=O)OCC(=O)O,CC(=O)OCNC(=O)O[CH]C(=O)O + [H],93.8
H,COC(=O)NCOC(C)=O,[CH2]OC(=O)NCOC(C)=O + [H],99.5
trifluoromethyl,CC(=O)OCNC(=O)OCC(F)(F)F,CC(=O)OCNC(=O)O[CH]C(F)(F)F + [H],99.8
methyl,CCOC(=O)NCOC(C)=O,C[CH]OC(=O)NCOC(C)=O + [H],97.9
nitro,CC(=O)OCNC(=O)OC[N+](=O)[O-],CC(=O)OCNC(=O)O[CH][N+](=O)[O-] + [H],97.7
fluoro,CC(=O)OCNC(=O)OCF,CC(=O)OCNC(=O)O[CH]F + [H],102.0
hydroxy,CC(=O)OCNC(=O)OCO,CC(=O)OCNC(=O)O[CH]O + [H],98.3
methoxy,COCOC(=O)NCOC(C)=O,CO[CH]OC(=O)NCOC(C)=O + [H],99.2
vinyl,C=CCOC(=O)NCOC(C)=O,C=C[CH]OC(=O)NCOC(C)=O + [H],82.9
aminomethyl,CC(=O)OCNC(=O)OCCN,CC(=O)OCNC(=O)O[CH]CN + [H],99.4
methylthio,CSCOC(=O)NCOC(C)=O,CS[CH]OC(=O)NCOC(C)=O + [H],94.1
carbamoyl,CC(=O)OCNC(=O)OCC(N)=O,CC(=O)OCNC(=O)O[CH]C(N)=O + [H],92.2
tert-butyl,CC(=O)OCNC(=O)OCC(C)(C)C,CC(=O)OCNC(=O)O[CH]C(C)(C)C + [H],98.8
chloro,CC(=O)OCNC(=O)OCCl,CC(=O)OCNC(=O)O[CH]Cl + [H],96.9
acetoxy,CC(=O)OCNC(=O)OCOC(C)=O,CC(=O)O[CH]OC(=O)NCOC(C)=O + [H],101.6
methoxycarbonyl,COC(=O)COC(=O)NCOC(C)=O,COC(=O)[CH]OC(=O)NCOC(C)=O + [H],95.5
phenyl,CC(=O)OCNC(=O)OCc1ccccc1,CC(=O)OCNC(=O)O[CH]c1ccccc1 + [H],86.4
isopropyl,CC(=O)OCNC(=O)OCC(C)C,CC(=O)OCNC(=O)O[CH]C(C)C + [H],98.6

substituent,molecule,product,bond dissociation enthalpy (kcal/mol)
cyclobutyl,COC(CO)CC1CCC1,COC(C[O])CC1CCC1 + [H],105.2
methylthio,COC(CO)CSC,COC(C[O])CSC + [H],104.7
difluoromethyl,COC(CO)CC(F)F,COC(C[O])CC(F)F + [H],105.9
4-methoxyphenyl,COc1ccc(CC(CO)OC)cc1,COc1ccc(CC(C[O])OC)cc1 + [H],105.4
hydroxy,COC(CO)CO,COC(C[O])CO + [H],105.8
acetyl,COC(CO)CC(C)=O,COC(C[O])CC(C)=O + [H],105.8
H,COC(C)CO,COC(C)C[O] + [H],106.0
trifluoromethoxy,COC(CO)COC(F)(F)F,COC(C[O])COC(F)(F)F + [H],107.1
cyanomethyl,COC(CO)CCC#N,COC(C[O])CCC#N + [H],104.9

### Deprotonation enthalpy

substituent,molecule,product,deprotonation enthalpy (kcal/mol)
4-methylphenyl,Cc1ccc(CC(=O)C(=O)CN)cc1,Cc1ccc(CC(=O)C(=O)[CH-]N)cc1,345.1
cyclobutyl,NCC(=O)C(=O)CC1CCC1,N[CH-]C(=O)C(=O)CC1CCC1,348.3
H,CC(=O)C(=O)CN,CC(=O)C(=O)[CH-]N,349.5
acetyl,CC(=O)CC(=O)C(=O)CN,CC(=O)CC(=O)C(=O)[CH-]N,342.8
methylthio,CSCC(=O)C(=O)CN,CSCC(=O)C(=O)[CH-]N,346.9
chloromethyl,NCC(=O)C(=O)CCCl,N[CH-]C(=O)C(=O)CCCl,342.7
acetoxy,CC(=O)OCC(=O)C(=O)CN,CC(=O)OCC(=O)C(=O)[CH-]N,342.7